Computed enthalpies of homolysis (gas phase, 298.15 K, ±2 kJ/mol)

ON=CC1CCCNC1:

bond: radicals formed | enthalpy of homolysis (kJ/mol)
C-H: ON=[C]C1CCCNC1 + hydrogen atom, [H] | 434
C-H: ON=CC1C[CH]CNC1 + hydrogen atom, [H] | 419
C-H: ON=CC1[CH]CCNC1 + hydrogen atom, [H] | 416
C-C: [CH]=NO + [CH]1CCCNC1 | 407
N-H: ON=CC1CCC[N]C1 + hydrogen atom, [H] | 399
C-H: ON=CC1CC[CH]NC1 + hydrogen atom, [H] | 389
C-H: ON=CC1[CH]NCCC1 + hydrogen atom, [H] | 384
O-H: [O]N=CC1CCCNC1 + hydrogen atom, [H] | 351
C-H: ON=C[C]1CCCNC1 + hydrogen atom, [H] | 351
N-O: hydroxyl radical, [OH] + [N]=CC1CCCNC1 | 257

ON=CC1CCCO1:

C-H: ON=[C]C1CCCO1 + hydrogen atom, [H] | 441
C-H: ON=CC1[CH]CCO1 + hydrogen atom, [H] | 412
C-H: ON=CC1C[CH]CO1 + hydrogen atom, [H] | 411
C-H: ON=CC1CC[CH]O1 + hydrogen atom, [H] | 393
C-C: [CH]=NO + [CH]1CCCO1 | 383
O-H: [O]N=CC1CCCO1 + hydrogen atom, [H] | 351
C-H: ON=C[C]1CCCO1 + hydrogen atom, [H] | 325
N-O: hydroxyl radical, [OH] + [N]=CC1CCCO1 | 257